Effects of one substituent, computed (isolated molecules, 298.15 K, machine-learned potential, ±0.02 eV)

Bond dissociation enthalpy:

substituent: molecule; product; bond dissociation enthalpy (eV)
vinyl: C=CC(C)(C)CC(F)(F)F; C=C[C](C)C + [CH2]C(F)(F)F; 3.187
phenyl: CC(C)(CC(F)(F)F)c1ccccc1; C[C](C)c1ccccc1 + [CH2]C(F)(F)F; 3.310
formyl: CC(C)(C=O)CC(F)(F)F; C[C](C)C=O + [CH2]C(F)(F)F; 3.334
acetyl: CC(=O)C(C)(C)CC(F)(F)F; C[C](C)C(C)=O + [CH2]C(F)(F)F; 3.424
dimethylamino: CN(C)C(C)(C)CC(F)(F)F; C[C](C)N(C)C + [CH2]C(F)(F)F; 3.499
methoxycarbonyl: COC(=O)C(C)(C)CC(F)(F)F; COC(=O)[C](C)C + [CH2]C(F)(F)F; 3.520
carbamoyl: CC(C)(CC(F)(F)F)C(N)=O; C[C](C)C(N)=O + [CH2]C(F)(F)F; 3.575
nitro: CC(C)(CC(F)(F)F)[N+](=O)[O-]; C[C](C)[N+](=O)[O-] + [CH2]C(F)(F)F; 3.608
tert-butyl: CC(C)(C)C(C)(C)CC(F)(F)F; C[C](C)C(C)(C)C + [CH2]C(F)(F)F; 3.680
methoxy: COC(C)(C)CC(F)(F)F; CO[C](C)C + [CH2]C(F)(F)F; 3.710
cyclopropyl: CC(C)(CC(F)(F)F)C1CC1; C[C](C)C1CC1 + [CH2]C(F)(F)F; 3.726
acetamido: CC(=O)NC(C)(C)CC(F)(F)F; C[C](C)NC(C)=O + [CH2]C(F)(F)F; 3.741
isopropyl: CC(C)C(C)(C)CC(F)(F)F; C[C](C)C(C)C + [CH2]C(F)(F)F; 3.745
chloro: CC(C)(Cl)CC(F)(F)F; C[C](C)Cl + [CH2]C(F)(F)F; 3.768
methyl: CC(C)(C)CC(F)(F)F; C[C](C)C + [CH2]C(F)(F)F; 3.824
benzyl: CC(C)(Cc1ccccc1)CC(F)(F)F; C[C](C)Cc1ccccc1 + [CH2]C(F)(F)F; 3.828
acetoxy: CC(=O)OC(C)(C)CC(F)(F)F; C[C](C)OC(C)=O + [CH2]C(F)(F)F; 3.877
hydroxymethyl: CC(C)(CO)CC(F)(F)F; C[C](C)CO + [CH2]C(F)(F)F; 3.879
fluoro: CC(C)(F)CC(F)(F)F; C[C](C)F + [CH2]C(F)(F)F; 3.927
H: CC(C)CC(F)(F)F; C[CH]C + [CH2]C(F)(F)F; 3.932

bromo: NN1CCC(Br)CC1; NN1C[CH]C(Br)CC1 + [H]; 4.214
mercapto: NN1CCC(S)CC1; NN1C[CH]C(S)CC1 + [H]; 4.277
carbamoyl: NC(=O)C1CCN(N)CC1; NC(=O)C1[CH]CN(N)CC1 + [H]; 4.329
phenyl: NN1CCC(c2ccccc2)CC1; NN1C[CH]C(c2ccccc2)CC1 + [H]; 4.341
isopropyl: CC(C)C1CCN(N)CC1; CC(C)C1[CH]CN(N)CC1 + [H]; 4.343
methyl: CC1CCN(N)CC1; CC1[CH]CN(N)CC1 + [H]; 4.353
cyclopropyl: NN1CCC(C2CC2)CC1; NN1C[CH]C(C2CC2)CC1 + [H]; 4.355
nitro: NN1CCC([N+](=O)[O-])CC1; NN1C[CH]C([N+](=O)[O-])CC1 + [H]; 4.355
aminomethyl: NCC1CCN(N)CC1; NCC1[CH]CN(N)CC1 + [H]; 4.359
acetyl: CC(=O)C1CCN(N)CC1; CC(=O)C1[CH]CN(N)CC1 + [H]; 4.360
vinyl: C=CC1CCN(N)CC1; C=CC1[CH]CN(N)CC1 + [H]; 4.361
methoxycarbonyl: COC(=O)C1CCN(N)CC1; COC(=O)C1[CH]CN(N)CC1 + [H]; 4.370
hydroxy: NN1CCC(O)CC1; NN1C[CH]C(O)CC1 + [H]; 4.372
carboxy: NN1CCC(C(=O)O)CC1; NN1C[CH]C(C(=O)O)CC1 + [H]; 4.375
methylthio: CSC1CCN(N)CC1; CSC1[CH]CN(N)CC1 + [H]; 4.375
amino: NC1CCN(N)CC1; NC1[CH]CN(N)CC1 + [H]; 4.386
fluoro: NN1CCC(F)CC1; NN1C[CH]C(F)CC1 + [H]; 4.393
methylsulfonyl: CS(=O)(=O)C1CCN(N)CC1; CS(=O)(=O)C1[CH]CN(N)CC1 + [H]; 4.407
cyano: N#CC1CCN(N)CC1; N#CC1[CH]CN(N)CC1 + [H]; 4.407
acetoxy: CC(=O)OC1CCN(N)CC1; CC(=O)OC1[CH]CN(N)CC1 + [H]; 4.409

Imine formation with methylamine with CN:

substituent: molecule; product; reaction enthalpy (eV)
mercapto: [N-]=[N+]=NCC(=O)CS; CN=C(CS)CN=[N+]=[N-] + O; -0.079
H: CC(=O)CN=[N+]=[N-]; CN=C(C)CN=[N+]=[N-] + O; -0.057
cyclopropyl: [N-]=[N+]=NCC(=O)CC1CC1; CN=C(CN=[N+]=[N-])CC1CC1 + O; -0.048
phenyl: [N-]=[N+]=NCC(=O)Cc1ccccc1; CN=C(CN=[N+]=[N-])Cc1ccccc1 + O; -0.045
ethyl: CCCC(=O)CN=[N+]=[N-]; CCCC(CN=[N+]=[N-])=NC + O; -0.025
fluoro: [N-]=[N+]=NCC(=O)CF; CN=C(CF)CN=[N+]=[N-] + O; -0.019
benzyl: [N-]=[N+]=NCC(=O)CCc1ccccc1; CN=C(CCc1ccccc1)CN=[N+]=[N-] + O; -0.015